**Geometry (computed, gas phase, Å, at the energy minimum)**

25
C8H15NO
H -1.7690 1.0485 1.5152
N -1.8114 -0.6739 0.3351
H 3.4764 2.9183 -2.5853
C 2.0110 1.9646 -1.4061
H 0.9530 1.6750 0.4188
C -0.6647 -1.2489 0.9485
H -3.6009 -1.2448 -0.5776
C 0.9430 -0.1770 -0.6628
H 4.0938 2.0003 -1.1044
H -2.2538 -2.3719 -0.7960
H -3.1126 -2.3074 0.7574
H -2.8372 -0.2203 2.1487
H -0.8225 -1.8890 1.8233
H -3.3170 0.7202 0.7217
H 1.1959 2.2917 -2.0440
H 1.6180 -0.7423 -1.3085
H 2.5259 0.8867 0.3567
C 0.5762 -1.0283 0.5026
C -2.4689 0.2656 1.2324
H 1.3974 -2.0790 1.8699
C 3.2585 2.3127 -1.7175
O 1.6803 -1.5642 1.1093
H 0.0357 0.0499 -1.2188
C 1.6372 1.1208 -0.2295
C -2.7443 -1.7072 -0.0887
SMILES: C=CCC/C(O)=C\N(C)C

47
C15H28N2O2
H 0.2723 -4.7269 -3.5518
H -3.3301 4.3656 2.6368
C -0.8520 0.6487 0.3726
H -2.1103 2.6507 -0.9314
C 1.0461 -0.8876 0.1246
C 1.2664 -3.1913 -0.7644
C -0.2610 4.7104 0.8930
C -2.9807 5.0133 1.8315
H -0.1785 2.4990 2.1890
H 2.9054 -1.0397 1.2638
C -1.1228 2.9570 -0.5813
C 0.3677 -1.9380 -0.7948
H 3.1777 -2.2187 -0.9208
C 2.3725 -4.8965 -2.0409
N 1.4235 -3.7965 -2.0809
C 2.5784 -2.7027 -0.1452
H -0.7479 3.6851 -1.3038
H -0.5167 5.6289 0.3290
H 2.0774 -5.6741 -1.3175
H 0.0615 1.3861 -1.4567
H -1.8500 0.5640 2.2826
H 0.8248 -3.9329 -0.0723
H -1.7529 2.9601 2.7935
H -0.2768 -0.8198 1.6462
H 0.2839 -1.5747 -1.8195
O -2.5946 4.2722 0.6895
H -0.2744 -5.0648 -1.8964
C -1.7674 1.2571 1.4436
H 3.3626 -4.5355 -1.7750
H 2.4309 -5.3543 -3.0268
H 1.6496 -2.1850 1.7301
H -2.7739 1.3884 1.0415
N 0.1768 -0.1532 1.0303
H -1.4693 0.0366 -0.3017
H 1.5533 -0.1526 -0.5028
H -0.6405 -2.1593 -0.4398
H 3.1692 -3.5051 0.2929
C 2.1123 -1.6767 0.8780
C -0.1956 1.7567 -0.4644
H -0.5740 -3.4796 -2.6357
H -2.1652 5.6347 2.2135
C -1.3274 3.6298 0.7863
C 0.1445 -4.2924 -2.5619
H -3.7965 5.6591 1.5199
C -1.2276 2.6003 1.9099
O 0.7926 4.5978 1.4671
H 0.7369 2.0560 0.0205
SMILES: CO[C@@]1(C=O)CC[C@H](N[C@H]2CC[C@H](N(C)C)C2)CC1

47
C15H28N2O2
H -0.6877 -1.5278 -1.1824
C -3.4578 -0.6340 -0.1429
N -0.0579 0.4399 -0.7387
H -4.6607 0.2837 -2.3085
C 4.1074 0.7944 0.2903
H 3.4123 -1.1547 0.8401
C -1.0289 -0.6421 -0.6242
H -5.1735 -2.4949 0.7522
H -6.2223 -0.4762 -1.9990
C -5.3228 -0.0835 -1.5279
C 5.5483 0.3282 0.4124
H 3.2891 2.1597 2.5692
C -1.3205 -1.0844 0.8125
O 6.4826 1.0252 0.7148
C 1.3383 0.0631 -0.5332
H 5.0628 2.1186 2.3740
H 3.4848 -0.0451 2.1923
H 1.5324 1.2307 1.2381
H 5.6932 -0.7465 0.1807
C 3.7106 0.6626 -1.1822
H -2.4077 0.8762 -1.3322
H -3.1869 -1.8110 1.6966
H -5.8665 -0.8742 0.9766
H 1.5020 -0.9856 -0.8374
H -5.6097 0.7678 -0.8890
H -2.7161 -2.6210 0.1962
H -0.5933 -1.7974 1.1998
H 4.1586 3.5929 1.9976
H 3.9433 -0.3512 -1.5197
C 2.2294 0.9535 -1.3903
O 3.9679 2.1606 0.6016
H 1.1330 -0.4493 1.5588
C -5.6015 -1.6421 0.2316
H -2.6097 -0.6885 -2.1300
N -4.6736 -1.1389 -0.7674
H -1.3150 -0.2033 1.4585
H 2.0267 1.9952 -1.1348
C 3.2147 -0.1206 1.1381
H 1.9797 0.8144 -2.4451
C 1.7397 0.2031 0.9333
C -2.7274 -1.6619 0.7211
C -2.4003 -0.2028 -1.1767
H -0.1468 0.8406 -1.6647
H -6.5161 -1.9679 -0.2609
H 4.3200 1.3551 -1.7637
H -3.7051 0.2316 0.4991
C 4.1309 2.5078 1.9656
SMILES: CO[C@@]1(C=O)CC[C@@H](N[C@H]2CC[C@H](N(C)C)C2)CC1

37
C9H18BFN4O3Si
H 2.9201 2.2581 0.0585
C 1.8636 2.5076 -0.0385
H 0.6905 0.4627 3.2095
H 1.2865 -3.2092 -1.7209
H -1.2157 1.9805 -0.3461
H -0.3432 -1.0079 -4.0261
C 3.2982 -1.6790 0.2286
O -3.4054 0.8444 0.9154
C 0.8512 -1.3639 -0.7070
B -2.0815 0.8105 1.3094
C 1.4009 -0.4192 0.1736
H -0.2460 0.7864 -1.8826
H -3.5040 -1.0320 -0.2272
C -0.6418 -0.1283 -2.3184
H -2.9582 -2.5144 -0.6911
H 1.7094 3.5096 0.3659
H -1.6976 0.0221 -2.5498
H -0.6853 -2.2058 -1.8852
H -1.0317 2.7021 1.2310
C -0.9816 1.7434 0.6941
O -1.8094 0.0614 2.4258
N -1.5311 -1.1425 -0.2749
H 2.3176 1.0514 2.8219
C 1.2534 1.2362 2.6889
H 1.0039 2.1955 3.1466
Si 0.8167 1.2657 0.8819
F 4.5258 -1.8247 0.7020
H 1.6175 2.5341 -1.1015
O 0.1250 -0.3708 -3.4838
N -2.8117 -1.5153 -0.7863
C 1.6564 -2.4492 -1.0428
N 2.6603 -0.6083 0.6370
N 2.8936 -2.6312 -0.5843
H -3.5518 1.4545 0.1928
H -1.2668 -1.7223 0.5146
H -2.6089 -0.3251 2.7894
C -0.5188 -1.2772 -1.3202
SMILES: C[Si](C)(CB(O)O)c1nc(F)ncc1[C@H](CO)NN

24
C11H12O
C 0.4384 -2.8322 1.2903
C -0.2902 -1.7022 0.9385
H -0.3117 1.1435 1.6316
H -0.1817 1.6113 -3.8716
H -1.6804 0.2053 -0.2057
C 1.6372 -3.1165 0.6446
C 2.0976 -2.2664 -0.3541
H 2.2040 -3.9963 0.9140
H 1.7183 -0.4849 -1.4938
C -0.2228 1.5336 0.6167
C -0.3044 1.2700 -2.8739
C -0.6209 0.4147 -0.3645
H 0.0690 -3.4910 2.0636
C -1.0838 2.7681 0.4847
C 0.1662 -0.8445 -0.0620
H 0.8229 1.7978 0.4508
H -0.7291 3.5369 1.1760
H 3.0253 -2.4836 -0.8646
H -1.0224 3.1603 -0.5336
C 1.3653 -1.1370 -0.7062
C -0.4565 0.8650 -1.7481
O -2.4208 2.3923 0.7985
H -1.2241 -1.4831 1.4411
H -2.9954 3.1388 0.6274
SMILES: C#C[C@H](CCO)c1ccccc1